# Calculated bonds broken and formed (isolated molecules, 298.15 K, bond dissociation enthalpies in kJ/mol, ±1.9 kJ/mol)

NNc1c[nH]nn1 + methane (C) -> methylamine (CN) + Nc1c[nH]nn1
Broken: N-N in NNc1c[nH]nn1 221, C-H in methane (C) 438
Formed: N-C in methylamine (CN) 352, N-H in Nc1c[nH]nn1 376
ΔH = 659 - 728 = -69 kJ/mol